Geometry, calculated (isolated molecules, Å, at the energy minimum):

25
C9H7BrN4O4
H 0.70 -1.99 2.15
C 0.00 -2.34 0.15
C -0.76 -2.59 -2.28
C 0.18 2.62 1.85
O 1.24 0.46 2.02
C 1.46 1.85 1.88
C -0.29 -1.81 -1.12
C 0.42 0.37 -0.26
C 0.73 -0.21 0.95
H 2.03 2.14 2.75
N -0.17 3.52 0.98
O -0.31 -3.85 -2.33
C 0.50 -1.57 1.17
H 0.56 1.42 -0.45
Br -0.36 -4.14 0.61
H -0.41 1.20 -2.48
N -0.38 0.20 -2.50
O -1.46 -2.15 -3.17
H 2.02 2.09 0.98
H -0.69 -4.24 -3.13
N -1.77 3.34 2.45
H -1.01 -0.27 -3.12
N -1.41 3.94 1.42
O -0.72 2.43 2.80
C -0.11 -0.42 -1.30
SMILES: Nc1cc(OCc2nnno2)cc(Br)c1C(=O)O

38
C17H14F2N4O
H -3.84 -0.54 1.08
C -2.86 -1.01 1.08
C -0.12 0.52 -3.27
N -2.65 -1.81 2.29
C 0.70 -0.27 -2.49
H 1.62 -0.57 -0.56
C 1.29 0.79 1.50
C 2.67 -0.86 3.27
C 3.30 0.19 2.69
C -0.67 1.70 -2.74
F 0.11 -1.03 -5.03
N -1.80 0.01 1.20
C 0.58 -0.29 2.10
O 0.62 1.64 0.64
H -1.27 2.57 -4.48
C -0.40 2.03 -1.42
H -2.74 -1.61 0.17
C 0.43 1.22 -0.65
H -1.74 3.38 -3.10
C -1.29 -1.72 2.57
H 3.20 -1.51 3.96
F -0.06 1.08 -5.56
C 0.99 0.06 -1.17
H -1.56 0.47 0.34
C 0.64 -2.22 3.60
H -0.80 2.93 -0.98
H -1.56 0.02 -4.82
C -0.48 0.13 -4.67
H 1.11 -1.18 -2.91
C 1.30 -1.14 3.00
H 1.19 -2.87 4.27
C 2.60 1.03 1.78
H 3.09 1.87 1.30
H 4.34 0.40 2.90
N -0.64 -2.53 3.40
C -0.76 -0.62 1.90
N -1.53 2.48 -3.51
H -3.03 -2.74 2.28
SMILES: Nc1cc(Oc2cccc3cnc4c(c23)NCN4)ccc1C(F)F

43
C14H21N3O4S
C -0.93 2.83 -0.04
H 0.83 0.87 -1.54
H 0.62 3.87 1.13
C -0.01 2.99 1.16
H 0.23 -0.75 -1.21
H -0.60 3.01 2.08
H -1.93 -2.29 -2.72
C -1.33 1.36 0.06
C 4.08 1.32 -0.48
S -3.18 -0.24 -1.08
C -1.10 -3.66 -1.27
O 2.02 2.00 0.40
H 3.75 1.55 -1.50
N -0.92 -4.02 0.00
C -2.36 -1.75 -0.67
O -3.66 -0.37 -2.41
H -1.49 0.87 -2.00
C -2.22 -2.11 0.66
H -1.92 -3.35 2.93
H -2.67 -1.51 1.44
C -0.01 0.63 0.43
H 4.02 3.06 0.31
C 0.85 1.72 1.15
H 3.20 0.61 1.34
C 2.88 0.86 0.32
N -1.24 -3.64 2.25
H 2.73 -0.67 -1.21
H -2.04 1.25 0.88
C -1.80 -2.54 -1.68
H 2.08 -1.16 0.35
C -1.48 -3.27 0.95
O -4.02 0.08 0.02
H -0.64 -4.31 -2.01
O 4.71 2.43 0.11
H -0.92 -4.59 2.35
H -1.80 3.49 -0.02
H -0.20 -0.20 1.11
N -2.02 0.89 -1.13
H 4.81 0.52 -0.53
H -0.38 3.01 -0.96
H 1.14 1.40 2.15
C 2.16 -0.32 -0.35
C 0.76 0.10 -0.78
SMILES: Nc1cc(S(=O)(=O)N[C@@H]2CC[C@@H]3O[C@H](CO)CC[C@@H]32)ccn1